A relaxed molecule: calculated positions (Å); atoms in the order of the SMILES, hydrogens last

C=C(C)CC(=O)OC

18
C=C(C)CC(=O)OC
C -0.086 1.594 2.147
C -0.029 1.343 0.839
C 0.822 2.141 -0.100
C -0.854 0.247 0.230
C -0.030 -0.891 -0.327
O 1.163 -1.016 -0.236
O -0.823 -1.783 -0.946
C -0.131 -2.916 -1.482
H 0.497 2.389 2.590
H -0.712 1.008 2.806
H 1.534 1.493 -0.612
H 1.374 2.914 0.430
H 0.204 2.619 -0.863
H -1.541 -0.179 0.962
H -1.470 0.629 -0.587
H 0.372 -3.461 -0.687
H 0.605 -2.599 -2.216
H -0.895 -3.530 -1.945